Calculated forces (±0.9 kJ/mol/Å), one bond to hydrogen stretched or pressed. Atoms in the order of the SMILES, hydrogens last

molecule,bond,relaxed length (Å),length (Å),"force on H, away from its neighbour (kJ/mol/Å)",energy above the relaxed shape (kJ/mol)
CSC[C@H](C(=O)O)[S@@](C)=O,C9–H19,1.087,1.196,-260.7,15.7
CC(=O)CC[C@](N)([SiH3])C#N,Si8–H21,1.471,1.911,-316.6,96.1
FC[C@H]1C[C@H]1c1ccc(C(F)(F)F)cc1,C7–H22,1.080,0.951,646.9,37.0
C=C/C=C/C=C/C=C\N(C)C,C4–H16,1.087,1.412,-442.6,97.6
O=C(CC1CCC1)OCC(F)F,C6–H19,1.088,1.415,-427.3,94.7
C=C/C=C(/C=O)C1CCC1,C3–H14,1.087,1.000,364.9,14.6
O[C@H](CCF)[C@H](O)C1CC1,C6–H17,1.098,1.427,-395.0,89.2